## Geometry (computed, gas phase, Å, at the energy minimum)

### C[S@](=O)[C@H]1C(=O)OC[C@@H]1Cc1ccccc1, C12H14O3S

Rotational constants (GHz): 0.791, 0.312, 0.290

30
C[S@](=O)[C@H]1C(=O)OC[C@@H]1Cc1ccccc1
C -0.858 -1.156 0.204
H 2.086 3.312 1.620
C -0.839 -0.154 -0.946
C 3.185 1.473 1.761
S -0.169 -0.966 -2.437
H -0.750 -1.220 2.342
C -2.269 -1.736 0.076
H 3.991 -0.512 1.904
C -0.462 0.355 -3.610
H 1.790 -1.615 1.820
H -0.225 0.728 -0.768
C 2.026 2.233 1.660
O -2.743 1.170 -1.698
O -3.073 -0.678 -0.481
H 4.150 1.957 1.799
C -0.653 -0.466 1.559
C 3.095 0.085 1.819
H -0.107 -1.936 0.072
C 1.853 -0.535 1.770
H -2.708 -2.000 1.035
H 0.105 1.234 -3.307
O -1.097 -2.071 -2.775
H -2.300 -2.579 -0.609
H -0.117 2.204 1.536
H -1.455 0.261 1.714
C -2.301 0.222 -1.114
H -1.525 0.578 -3.657
C 0.784 1.607 1.611
C 0.682 0.218 1.664
H -0.097 -0.016 -4.565

### C[S@](=O)[C@@H]1C(=O)OC[C@@H]1c1ccc(N)cc1, C11H13NO3S

Rotational constants (GHz): 0.745, 0.363, 0.301

29
C[S@](=O)[C@@H]1C(=O)OC[C@@H]1c1ccc(N)cc1
H -2.309 1.106 -3.037
C 0.575 1.115 2.400
H 0.083 1.689 3.175
C 1.940 1.294 2.169
C -1.487 -2.192 0.513
C -0.322 -1.523 -0.218
H -1.310 -2.316 1.577
H -1.751 -3.149 0.066
H -1.298 -1.552 -2.166
H -0.923 1.641 -4.040
H 3.529 2.501 2.528
C 0.452 -0.552 0.644
O -2.610 -1.298 0.366
H 2.158 2.912 3.374
C -0.156 0.206 1.647
H -1.406 -0.075 -4.055
H 2.302 -0.920 -0.373
H -1.213 0.100 1.851
S -0.195 0.539 -2.107
O 1.004 -0.100 -2.704
H 3.610 0.660 0.977
C 1.816 -0.367 0.418
O -3.220 0.350 -1.015
H 0.362 -2.266 -0.621
C -2.426 -0.487 -0.697
N 2.688 2.161 2.964
C 2.552 0.538 1.169
C -1.103 -0.843 -1.355
C -1.343 0.829 -3.452